Bond strengths, calculated (gas phase, 298.15 K, machine-learned potential, ±0.5 kcal/mol)

**N#Cc1ncc(Br)cn1**

| bond | radicals formed | bond dissociation enthalpy (kcal/mol) |
| --- | --- | --- |
| C-Br | N#Cc1nc[c]cn1 + [Br] (bromine atom) | 82.0 |
| C-H | N#Cc1n[c]c(Br)cn1 + [H] (hydrogen atom) | 109.1 |
| C-C | [C]#N + Brc1cn[c]nc1 | 124.9 |

**N#Cc1ncc(C(F)(F)F)cn1**

| bond | radicals formed | bond dissociation enthalpy (kcal/mol) |
| --- | --- | --- |
| C-C | N#Cc1nc[c]cn1 + F[C](F)F | 108.7 |
| C-H | N#Cc1n[c]c(C(F)(F)F)cn1 + [H] (hydrogen atom) | 108.8 |
| C-F | N#Cc1ncc([C](F)F)cn1 + [F] (fluorine atom) | 116.3 |
| C-C | [C]#N + FC(F)(F)c1cn[c]nc1 | 123.9 |

**N#Cc1ncc(C(N)=O)cn1**

| bond | radicals formed | bond dissociation enthalpy (kcal/mol) |
| --- | --- | --- |
| C-N | N#Cc1ncc([C]=O)cn1 + [NH2] (amino radical) | 100.1 |
| C-C | N#Cc1nc[c]cn1 + N[C]=O | 100.7 |
| C-H | N#Cc1n[c]c(C(N)=O)cn1 + [H] (hydrogen atom) | 105.5 |
| N-H | N#Cc1ncc(C([NH])=O)cn1 + [H] (hydrogen atom) | 111.6 |
| C-C | [C]#N + NC(=O)c1cn[c]nc1 | 124.5 |